Enthalpies of isomers (calculated, gas phase, 298.15 K)

**C5H6N2OS (±0.4 kcal/mol)**

isomer,ΔH relative to the lowest isomer listed (kcal/mol)
C=CCSc1conn1,75.3
C1Cc2nonc2CS1,63.3
c1noc2c1SCNC2,55.9
CSc1cnncc1O,41.3
CC(=O)Nc1cnsc1,9.9
Cc1ncc(C(N)=O)s1,0.0

**C7H11ClO (±0.19 kcal/mol)**

isomer,ΔH relative to the lowest isomer listed (kcal/mol)
Cl[C@H]1C[C@@H]2CCOC[C@H]21,10.2
Cl[C@H]1C[C@H]2CCOC[C@@H]21,8.4
Cl[C@H]1C[C@H]2CCOC[C@H]21,1.3
Cl[C@H]1C[C@@H]2CCOC[C@@H]21,0.0

**C7H12N2O2 (±0.5 kcal/mol)**

isomer,ΔH relative to the lowest isomer listed (kcal/mol)
C=CO[C@H](/C=C/CN)C(N)=O,49.0
COC(C)(C)c1nnc(C)o1,43.8
CC(=O)C/N=C/CNC(C)=O,26.6
CN1CC[C@H](C(N)=O)CC1=O,0.0

**C10H17NO (±0.2 kcal/mol)**

isomer,ΔH relative to the lowest isomer listed (kcal/mol)
C=CCC/C(=N/CC(=C)C)OC,4.2
C=CCC/C(=N\CC(=C)C)OC,0.0

**C8H9F2N (±0.5 kcal/mol)**

isomer,ΔH relative to the lowest isomer listed (kcal/mol)
C#C/C=C\N[C@H](C=C)C(F)F,72.6
NCc1cccc(C(F)F)c1,8.8
FC(F)CCc1cccnc1,7.4
N[C@H](F)Cc1ccc(F)cc1,2.8
Nc1cccc(CC(F)F)c1,0.0

**C15H19N3O2 (±0.3 kcal/mol)**

isomer,ΔH relative to the lowest isomer listed (kcal/mol)
CCO[C@H]1C[C@H](C)C[C@H]1Oc1ccc2nncnc2c1,3.5
CCO[C@H]1C[C@@H](C)C[C@H]1Oc1ccc2nncnc2c1,3.4
CCO[C@H]1C[C@H](C)C[C@@H]1Oc1ccc2nncnc2c1,0.0
CCO[C@H]1C[C@@H](C)C[C@@H]1Oc1ccc2nncnc2c1,0.0

**C6H7NO2S (±0.5 kcal/mol)**

isomer,ΔH relative to the lowest isomer listed (kcal/mol)
N#CCC(=O)SC[C@H]1CO1,28.5
N#CCCSC(=O)CC=O,3.8
CC(=O)CC(=O)SCC#N,0.0

**C13H13NO2 (±0.3 kcal/mol)**

isomer,ΔH relative to the lowest isomer listed (kcal/mol)
C=C[C@H](O/C=C\C#N)c1ccc(OC)cc1,0.7
C=C[C@H](O/C=C/C#N)c1ccc(OC)cc1,0.0